## Heats of reaction, calculated (gas phase, 298.15 K, ±0.03 eV)

reaction: type; heat of reaction (eV); ΔG (eV)
O=C(O)CC(O)Cc1cccc(S)c1 = O=C(O)CC=Cc1cccc(S)c1 + O (water): reverse of the addition of water to the C=C bond; 0.505; -0.016
OCn1nncc1Cl = O=Cn1nncc1Cl + [H][H] (hydrogen): reverse of the hydrogenation of the C=O bond; 0.730; 0.369